## Vibrations of C=CC/C=C/OCC(=C)C(C)(C)C, C12H20O (computed, gas phase, harmonic)

Frequencies (harmonic, cm-1): 26, 41, 63, 66, 108, 116, 139, 193, 230, 251, 289, 294, 310, 317, 328, 370, 370, 396, 407, 424, 480, 504, 597, 648, 685, 721, 743, 815, 879, 894, 933, 935, 947, 948, 954, 962, 964, 988, 1015, 1022, 1036, 1054, 1064, 1084, 1149, 1208, 1222, 1245, 1256, 1261, 1274, 1299, 1318, 1336, 1347, 1376, 1396, 1398, 1407, 1425, 1456, 1463, 1482, 1485, 1494, 1499, 1510, 1514, 1518, 1535, 1687, 1689, 1705, 3011, 3024, 3028, 3030, 3034, 3060, 3069, 3101, 3102, 3109, 3114, 3117, 3140, 3144, 3152, 3154, 3185, 3190, 3234, 3244
Zero-point energy: 184.1 kcal/mol
Entropy at 298.15 K (vibrations below 60 cm^-1 counted as 60): 517.1 J/(mol K)
Rotational constants (GHz): 1.734, 0.288, 0.282